Calculated reaction energies (gas phase, 298.15 K, ±0.4 to 0.8 kcal/mol)

reaction	heat of reaction (kcal/mol)
O=COCO + ClCl (chlorine) -> O=COC(O)Cl + Cl (hydrogen chloride)	-29.3
O=COCO -> O=COC=O + [H][H] (hydrogen)	15.7
O=COCOC(F)(F)F + O (water) -> O=CO (formic acid) + OCOC(F)(F)F	-1.9
O=COCOC(F)(F)F + ClCl (chlorine) -> O=COC(Cl)OC(F)(F)F + Cl (hydrogen chloride)	-26.8
O=COC[N+](=O)[O-] + ClCl (chlorine) -> O=COC(Cl)[N+](=O)[O-] + Cl (hydrogen chloride)	-22.4
O=COC[N+](=O)[O-] + OO (hydrogen peroxide) -> O=C(O)OC[N+](=O)[O-] + O (water)	-81.4
O=COCc1ccc(C(F)(F)F)cc1 + ClCl (chlorine) -> O=COCc1ccc(C(F)(F)F)c(Cl)c1 + Cl (hydrogen chloride)	-25.9
O=COCc1ccc(C(F)(F)F)cc1 + O (water) -> O=CO (formic acid) + OCc1ccc(C(F)(F)F)cc1	4.3
O=COCc1ccc(Cl)cc1 + O[N+](=O)[O-] (nitric acid) -> O=COCc1ccc(Cl)cc1[N+](=O)[O-] + O (water)	-26.0
O=COCc1ccc(Cl)cc1 + O (water) -> O=CO (formic acid) + OCc1ccc(Cl)cc1	4.8
O=COCc1ccc(F)cc1 + O[N+](=O)[O-] (nitric acid) -> O=COCc1ccc(F)cc1[N+](=O)[O-] + O (water)	-25.9
O=COCc1ccc(F)cc1 + C (methane) -> COC=O (methyl formate) + Cc1ccc(F)cc1	3.9